**Reaction energies (calculated, gas phase, 298.15 K, ±0.6 kcal/mol)**

reaction: type, ΔH (kcal/mol)
- C=CC(=C)C=CN(C)C + water (O) → C=C(C=CN(C)C)C(C)O: addition of water to the C=C bond, -9.7
- C=CC(=C)C=CN(C)C + hydrogen chloride (Cl) → C=CC(=C)C(Cl)CN(C)C: addition of hydrogen chloride to the C=C bond, -5.3
- C=CC(=C)C=CN(C)C + bromine (BrBr) → C=C(C=CN(C)C)C(Br)CBr: addition of bromine to the C=C bond, -26.7
- C=CC(=C)C=CN(C)C + chlorine (ClCl) → C=CC(=C)C=CN(C)CCl + hydrogen chloride (Cl): chlorination of a saturated carbon, -33.1